# Calculated reaction energies (gas phase, 298.15 K, machine-learned potential, ±4 kJ/mol)

| reaction | ΔH (kJ/mol) | Gibbs energy of reaction (kJ/mol) | log10 K |
| --- | --- | --- | --- |
| COC1CCCC(NNC(F)(F)F)N1 + chlorine, ClCl → FC(F)(F)NNC1CCCC(OCCl)N1 + hydrogen chloride, Cl | -127.4 | -122.3 | 21.4 |
| COC1CCCC(NNC(F)(F)F)N1 + chlorine, ClCl → COC1CC(Cl)CC(NNC(F)(F)F)N1 + hydrogen chloride, Cl | -119.8 | -118.2 | 20.7 |